Distorted molecules, calculated positions (bohr) and forces (hartree/bohr, ±0.00018). Atoms in the order of the SMILES, hydrogens last

# CP(C)COCCCl

Energy above the relaxed shape: 0.2681 hartree

atom  x (bohr)  y (bohr)  z (bohr)  Fx (hartree/bohr)  Fy (hartree/bohr)  Fz (hartree/bohr)
C1    2.428     3.401     2.325     -0.1217            -0.0522            -0.2131
P2    -1.186    3.094     2.642     0.0368             0.2109             -0.1873
C3    -1.491    0.867     4.411     0.0628             -0.2157            0.1350
C4    -1.919    1.346     -0.652    -0.0220            0.1207             -0.0251
O5    -0.371    -0.550    -0.866    0.0317             -0.0604            -0.0437
C6    -0.846    -1.950    -3.174    0.1150             -0.0193            0.0010
C7    1.256     -4.190    -3.231    -0.1291            -0.0627            -0.0172
Cl8   4.155     -3.103    -3.568    0.0457             0.0106             -0.0032
H9    2.885     1.609     1.362     0.0101             -0.0012            0.0196
H10   3.194     4.744     0.556     -0.0382            -0.0248            0.0346
H11   3.559     4.068     3.432     0.1179             0.0599             0.1536
H12   0.011     -0.930    3.821     -0.0504            0.0372             0.0218
H13   -0.992    1.414     6.322     0.0123             0.0012             0.0053
H14   -3.366    0.475     4.748     -0.0443            -0.0271            -0.0040
H15   -4.006    1.029     -0.769    0.0129             -0.0072            0.0038
H16   -1.561    2.891     -2.885    -0.0107            -0.0318            0.0668
H17   -2.511    -2.729    -2.980    -0.0901            -0.0454            0.0107
H18   -0.808    -1.147    -5.089    0.0078             0.0256             0.0146
H19   0.450     -5.863    -5.083    0.0296             0.0560             0.0493
H20   0.767     -5.471    -1.521    0.0240             0.0256             -0.0224

# OB(O)COCOCc1ccc(C(F)(F)F)cc1

Energy above the relaxed shape: 0.0088 hartree

atom  x (bohr)  y (bohr)  z (bohr)  Fx (hartree/bohr)  Fy (hartree/bohr)  Fz (hartree/bohr)
O1    -5.559    0.040     2.200     -0.0027            -0.0101            -0.0032
B2    -4.270    1.795     0.835     -0.0090            -0.0233            -0.0018
O3    -3.901    3.938     2.080     0.0451             0.0666             -0.0417
C4    -3.335    1.313     -1.975    0.0005             0.0021             0.0012
O5    -1.767    3.399     -2.686    -0.0004            0.0008             0.0011
C6    -0.631    3.143     -5.054    0.0011             -0.0005            -0.0002
O7    1.113     1.161     -5.191    -0.0006            0.0006             0.0000
C8    3.176     1.408     -3.474    -0.0003            0.0001             0.0004
C9    2.696     -0.015    -1.059    0.0000             -0.0007            0.0005
C10   2.590     -2.652    -1.116    0.0001             0.0003             -0.0004
C11   2.007     -4.010    1.046     0.0002             0.0002             -0.0004
C12   1.530     -2.730    3.297     0.0000             0.0001             -0.0004
C13   0.942     -4.235    5.622     -0.0003            -0.0005            0.0008
F14   -0.717    -6.088    5.137     0.0003             0.0003             0.0000
F15   -0.026    -2.819    7.467     0.0000             0.0001             -0.0001
F16   3.020     -5.354    6.554     -0.0002            0.0000             -0.0003
C17   1.655     -0.112    3.390     0.0000             0.0000             0.0000
C18   2.243     1.232     1.208     0.0000             0.0001             -0.0002
H19   -5.771    -1.538    1.343     -0.0005            -0.0004            0.0006
H20   -2.889    5.112     0.819     -0.0331            -0.0359            0.0439
H21   -4.934    1.175     -3.285    -0.0003            0.0000             0.0000
H22   -2.275    -0.455    -2.118    0.0001             -0.0001            0.0003
H23   -2.032    2.735     -6.510    -0.0002            -0.0001            -0.0002
H24   0.298     4.952     -5.405    0.0000             0.0002             -0.0002
H25   4.812     0.624     -4.443    0.0004             -0.0001            -0.0003
H26   3.536     3.402     -3.076    0.0000             0.0001             0.0000
H27   2.935     -3.633    -2.878    -0.0001            0.0001             0.0003
H28   1.911     -6.049    0.991     0.0000             0.0000             0.0001
H29   1.256     0.874     5.131     0.0000             -0.0001            0.0000
H30   2.290     3.274     1.262     0.0001             0.0002             0.0001

# C[Si](C)(C)/N=C\C=C\Br

Energy above the relaxed shape: 0.1203 hartree

atom  x (bohr)  y (bohr)  z (bohr)  Fx (hartree/bohr)  Fy (hartree/bohr)  Fz (hartree/bohr)
C1    -0.394    -4.391    3.172     0.0010             -0.0181            -0.0071
Si2   -0.100    -1.850    0.771     0.0095             -0.1380            -0.0936
C3    3.012     -2.128    -0.869    0.0015             0.0008             -0.0023
C4    -2.770    -2.086    -1.527    -0.0004            0.0002             -0.0031
N5    -0.299    0.331     2.670     -0.0042            0.2968             0.0563
C6    -0.160    3.264     1.622     -0.0036            -0.1077            0.0252
C7    0.142     4.098     -1.012    -0.0024            -0.0292            0.0208
C8    0.225     6.558     -1.547    0.0000             0.0120             -0.0012
Br9   0.601     7.819     -4.832    -0.0003            -0.0018            0.0026
H10   -2.185    -4.237    4.179     -0.0002            0.0010             -0.0008
H11   1.118     -4.254    4.566     0.0001             0.0010             -0.0010
H12   -0.301    -6.258    2.305     -0.0004            -0.0041            0.0027
H13   3.222     -4.009    -1.689    -0.0001            -0.0001            -0.0006
H14   4.561     -1.848    0.462     -0.0007            0.0000             0.0003
H15   3.231     -0.753    -2.388    0.0007             0.0003             -0.0009
H16   -2.619    -0.714    -3.056    -0.0006            0.0003             -0.0009
H17   -4.573    -1.779    -0.578    0.0003             0.0001             0.0006
H18   -2.817    -3.967    -2.373    0.0003             0.0004             -0.0003
H19   -0.302    4.820     2.982     -0.0005            -0.0147            0.0038
H20   0.298     2.696     -2.491    0.0000             0.0008             -0.0001
H21   0.075     8.013     -0.123    0.0001             0.0001             -0.0003

# C=C(C)/C=C/OCC(=C)CN

Energy above the relaxed shape: 0.2264 hartree

atom  x (bohr)  y (bohr)  z (bohr)  Fx (hartree/bohr)  Fy (hartree/bohr)  Fz (hartree/bohr)
C1    4.314     5.046     3.772     -0.1042            0.0730             0.0945
C2    1.859     4.434     3.749     -0.0999            -0.0385            0.0182
C3    -0.643    5.224     5.401     0.2222             -0.0080            0.1236
C4    0.766     2.405     2.210     0.1148             -0.0064            -0.0596
C5    -1.484    1.437     1.924     0.0132             -0.0528            -0.0398
O6    -2.219    -0.613    0.437     -0.0311            0.0328             0.0437
C7    -0.595    -1.595    -1.239    0.0905             -0.0200            0.0379
C8    -1.627    -3.726    -2.587    0.1086             -0.0111            -0.0441
C9    -3.921    -4.186    -2.511    -0.2105            -0.0841            0.0112
C10   0.004     -5.438    -4.278    0.0436             0.0579             -0.0057
N11   1.405     -3.394    -6.332    -0.0238            -0.0407            0.0971
H12   5.298     4.530     2.348     0.0786             -0.0381            -0.0880
H13   4.516     6.849     4.785     0.0203             -0.0127            -0.0010
H14   -1.059    3.840     6.878     -0.0123            0.0031             -0.0161
H15   -1.699    6.325     4.515     -0.1112            0.0755             -0.0822
H16   0.535     6.934     6.651     -0.0372            -0.0412            -0.0191
H17   2.433     1.737     0.894     -0.0391            -0.0004            0.0184
H18   -2.992    1.813     2.984     -0.0573            0.0243             0.0429
H19   1.294     -2.212    -0.256    -0.0285            -0.0039            -0.0043
H20   0.272     -0.106    -2.165    0.0073             0.0272             -0.0469
H21   -5.392    -3.355    -1.047    0.0354             -0.0113            -0.0400
H22   -4.997    -6.194    -3.772    0.0387             0.0661             0.0406
H23   -1.248    -6.899    -5.118    0.0168             0.0100             0.0016
H24   1.757     -6.189    -3.215    -0.0331            0.0065             -0.0165
H25   0.044     -2.910    -7.465    -0.0174            0.0025             -0.0361
H26   2.807     -4.452    -6.916    0.0157             -0.0098            -0.0301

# CC#C[C@@H]1CC[C@@H](c2ccccc2)CC1

Energy above the relaxed shape: 0.0764 hartree

atom  x (bohr)  y (bohr)  z (bohr)  Fx (hartree/bohr)  Fy (hartree/bohr)  Fz (hartree/bohr)
C1    8.154     -0.066    -8.187    -0.0739            -0.0452            -0.0092
C2    5.949     -0.528    -6.443    -0.0408            0.0186             0.0263
C3    4.107     -0.429    -4.970    0.0441             -0.0103            -0.0489
C4    1.849     -0.634    -3.318    0.0753             0.0063             -0.0004
C5    0.917     1.946     -2.717    -0.0115            0.0186             0.0093
C6    -1.244    1.759     -0.829    0.0363             0.0412             0.0022
C7    -0.442    0.449     1.596     -0.0698            -0.0428            -0.0546
C8    -2.734    0.395     3.313     0.0646             0.0177             0.0615
C9    -4.945    -0.795    2.811     -0.0335            -0.0366            -0.0446
C10   -6.935    -1.031    4.471     -0.0356            0.0206             0.0539
C11   -6.825    0.238     6.964     0.0510             -0.0170            -0.0843
C12   -4.548    1.511     7.401     0.0318             -0.0017            0.0221
C13   -2.310    1.448     5.821     -0.1077            -0.0308            -0.0421
C14   0.652     -2.133    0.869     -0.0929            -0.0366            0.0024
C15   2.711     -2.115    -0.973    0.0211             0.0073             0.0031
H16   8.271     1.802     -8.713    0.0001             0.0419             -0.0124
H17   7.957     -1.301    -9.872    0.0032             0.0096             0.0100
H18   9.688     -0.575    -7.186    0.0598             -0.0171            0.0280
H19   0.498     -1.644    -4.260    -0.0390            -0.0288            -0.0252
H20   0.316     3.090     -4.356    0.0023             -0.0133            0.0010
H21   2.431     3.044     -1.894    0.0080             0.0023             0.0050
H22   -1.763    3.725     -0.462    -0.0085            -0.0030            0.0047
H23   -2.725    0.867     -1.780    -0.0299            -0.0182            -0.0068
H24   0.935     1.389     2.466     0.0565             0.0466             0.0354
H25   -5.220    -1.765    0.923     0.0065             0.0142             0.0224
H26   -8.761    -2.007    3.971     0.0270             0.0093             0.0022
H27   -8.288    0.147     8.275     -0.0214            0.0006             0.0181
H28   -4.289    2.385     9.266     -0.0032            -0.0006            -0.0079
H29   -0.685    2.431     6.235     0.0337             0.0178             0.0128
H30   0.920     -3.156    2.582     0.0160             -0.0100            0.0142
H31   -1.126    -3.306    0.027     0.0374             0.0245             0.0125
H32   4.256     -1.035    -0.079    0.0020             -0.0042            -0.0077
H33   3.457     -4.057    -1.364    -0.0089            0.0188             -0.0028